# Deprotonation enthalpies of C=CCC(C)(O)OC (calculated, isolated molecules, 298.15 K, ±0.5 kcal/mol)

ion formed	atom	deprotonation enthalpy (kcal/mol)
C=CCC(C)([O-])OC	O	362.6